## Tautomers, calculated (isolated molecules, 298.15 K, from a machine-learned potential, ±2 kJ/mol)

tautomer A,tautomer B,ΔH (A to B) (kJ/mol),ΔG (A to B) (kJ/mol),B at equilibrium (%)
CC(C)(C)C1CCCCC1C(N)=O,CC(C)(C)C1CCCCC1C(=N)O,48.0,51.3,<1
CC(C)(C)C1CCCCC1C(N)=O,CC(C)(C)C1CCCCC1=C(N)O,103.2,104.3,<1
CC(C)(C)C1CCCCC1C=O,CC(C)(C)C1CCCCC1=CO,35.5,36.4,<1
CC(C)(C)C1CCCCC1[N+](=O)[O-],CC(C)(C)C1CCCCC1=[N+]([O-])O,54.2,53.4,<1
CC(C)C1CCCCC1C(N)=O,CC(C)C1CCCCC1C(=N)O,47.7,51.5,<1
CC(C)C1CCCCC1C(N)=O,CC(C)C1CCCCC1=C(N)O,115.0,118.2,<1